**Conformers of CP(C)/C=C(/O)CS (calculated, gas phase, atoms numbered as in the SMILES, hydrogens last, ±0.4 kJ/mol)**

conformer	shape	relative energy (kJ/mol)
1	C1-P2-C4-C5 -125°; C4-C5-O6-H16 160°; C4-C5-C7-S8 -134°; C5-C7-S8-H19 62°	0.0
2	C1-P2-C4-C5 -122°; C4-C5-O6-H16 -3°; C4-C5-C7-S8 107°; C5-C7-S8-H19 60°	3.0
3	C1-P2-C4-C5 -126°; C4-C5-O6-H16 -4°; C4-C5-C7-S8 99°; C5-C7-S8-H19 -73°	4.7